Calculated isomers (isolated molecules, 298.15 K)

C4H7NO (±0.3 kcal/mol)

isomer: enthalpy above the lowest of these (kcal/mol)
CC(C)(O)C#N: 0.0
CC(=N)C(C)=O: 1.4
N/C=C\C=C/O: 15.1
C#CCNCO: 45.0
O/N=C/C1CC1: 52.1
C=C/C=[N+](/C)[O-]: 53.4

C15H18O2 (±0.3 kcal/mol)

C=C[C@H](Cc1ccccc1)O/C=C\CC(C)=O: 0.0
C=C[C@H](Cc1ccccc1)O/C=C/CC(C)=O: 2.3

C8H11N5O2 (±0.2 kcal/mol)

NC(=O)[C@H]1CC[C@@H](/C=N/c2nnon2)C1: 0.0
NC(=O)[C@H]1CC[C@H](/C=N/c2nnon2)C1: 0.9
NC(=O)[C@H]1CC[C@@H](/C=N\c2nnon2)C1: 2.5
NC(=O)[C@H]1CC[C@H](/C=N\c2nnon2)C1: 4.1

C11H18O (±0.5 kcal/mol)

CC(=O)[C@H]1CCC[C@H]2CCC[C@@H]21: 0.0
C1CC[C@H]2O[C@H]3CCC[C@H]3[C@H]2C1: 6.3
CC(=O)C[C@H]1C[C@@H]1/C=C/C(C)C: 37.0
OCC[C@H]1CCC=C1C1CCC1: 40.3
CC(=O)CC=C=CCC(C)(C)C: 40.5
CC#C[C@@H]1CC[C@@H](CCO)CC1: 41.3
CC(C)(C)C(=C=O)CC1CCC1: 42.3
C=CCC[C@H](CC=O)C1CCC1: 47.2
C=CC/C=C/[C@H](OC=C)C(C)C: 54.7
C(=C\C1CCC1)/OCC1CCC1: 66.9
CC(C)(C)/C(=C/[C@H]1CO1)C1CC1: 68.4
CC(C)(C)/C=C(\C1CC1)[C@H]1CO1: 68.6